**Computed electron affinities of radicals (isolated molecules, 298.15 K, from a machine-learned potential, ±2 kJ/mol)**

radical,anion,electron affinity (kJ/mol)
[O]COCOCc1ccc(Cl)cc1,[O-]COCOCc1ccc(Cl)cc1,276